Enthalpies of isomers (computed, isolated molecules, 298.15 K)

C15H14OS (±0.3 kcal/mol)

isomer	relative enthalpy (kcal/mol)
C=C[C@H](O/C=C\c1ccccc1)c1cccs1	0.0
C=C[C@H](O/C=C/c1ccccc1)c1cccs1	0.5

C5H5N5O2 (±0.5 kcal/mol)

isomer	relative enthalpy (kcal/mol)
N#Cc1nncn1C(=O)OCN	0.0
C#Cc1noc(N(N)/C=N/O)n1	108.3
NNC#CO/N=C/c1ncon1	138.1

C10H16N4O (±0.2 kcal/mol)

isomer	relative enthalpy (kcal/mol)
c1nc(NC[C@H]2C[C@@H]3COCC[C@H]23)n[nH]1	0.0
c1nc(NC[C@H]2C[C@H]3COCC[C@@H]23)n[nH]1	1.4
c1nc(NC[C@H]2C[C@@H]3COCC[C@@H]23)n[nH]1	9.5
c1nc(NC[C@H]2C[C@H]3COCC[C@H]23)n[nH]1	11.1

C9H10BNO4 (±0.7 kcal/mol)

isomer	relative enthalpy (kcal/mol)
O=C(/C=C(\O)B(O)O)Cc1ccncc1	0.0
O=C(CB(O)O)O/N=C/c1ccccc1	19.3
O=C(/C=C/[C@H](O)c1ccncc1)B(O)O	20.5
COC(=O)CBc1ccc([N+](=O)[O-])cc1	130.7

C7H11NO3 (±0.5 kcal/mol)

isomer	relative enthalpy (kcal/mol)
CC(=O)N1CC[C@H](O)CC1=O	0.0
CC(=O)CCC(=O)/N=C/CO	24.1
COC(=O)N[C@H]1CC[C@H]1C=O	27.2
COC(=O)C/C=C/C(=O)CN	27.7
COCCC(=O)/C=C/C(N)=O	29.7
CC(=O)C[C@H]1N[C@H]1OC(C)=O	32.4

C13H23N3O3 (±0.3 kcal/mol)

isomer	relative enthalpy (kcal/mol)
C[C@H](CO)O[C@]1(C)C[C@H]1/N=C\N1C[C@@H]2N[C@@H](CO)[C@@H]21	0.0
C[C@H](CO)O[C@]1(C)C[C@H]1/N=C\N1C[C@@H]2N[C@H](CO)[C@@H]21	2.0

C7H12O3Si (±0.2 kcal/mol)

isomer	relative enthalpy (kcal/mol)
C=CO[C@H](/C=C/[SiH3])C(=O)OC	0.0
C=CO[C@H](/C=C\[SiH3])C(=O)OC	0.7

C15H22N4O2S2 (±0.3 kcal/mol)

isomer	relative enthalpy (kcal/mol)
CS[C@]1(CNc2cc(CO[C@@H]3CCCO3)[nH]n2)C[C@@H](C#N)CS1	0.0
CS[C@]1(CNc2cc(CO[C@H]3CCCO3)[nH]n2)C[C@H](C#N)CS1	1.9
CS[C@]1(CNc2cc(CO[C@@H]3CCCO3)[nH]n2)C[C@H](C#N)CS1	3.4
CS[C@]1(CNc2cc(CO[C@H]3CCCO3)[nH]n2)C[C@@H](C#N)CS1	3.8